## Electron affinities of radicals, calculated (gas phase, 298.15 K, machine-learned potential, ±0.6 kcal/mol)

radical: anion | electron affinity (kcal/mol)
[CH2]C(=O)CNS(=O)(=O)c1ccccc1: [CH2-]C(=O)CNS(=O)(=O)c1ccccc1 | 62.9
CC(=O)[CH]NS(=O)(=O)c1ccccc1: CC(=O)[CH-]NS(=O)(=O)c1ccccc1 | 52.9
CC(=O)C[N]S(=O)(=O)c1ccccc1: CC(=O)C[N-]S(=O)(=O)c1ccccc1 | 81.9